## Computed enthalpies of homolysis (gas phase, 298.15 K, some bonds left out, ±2 kJ/mol)

### FC=CC=NC1CO1

| bond | radicals formed | enthalpy of homolysis (kJ/mol) |
| --- | --- | --- |
| C-F | [F] (fluorine atom) + [CH]=CC=NC1CO1 | 523 |
| C-C | [CH]=CF + [CH]=NC1CO1 | 462 |
| C-N | [N]=CC=CF + [CH]1CO1 | 364 |
| C-H | F[C]=CC=NC1CO1 + [H] (hydrogen atom) | 473 |
| C-H | FC=[C]C=NC1CO1 + [H] (hydrogen atom) | 482 |
| C-H | FC=C[C]=NC1CO1 + [H] (hydrogen atom) | 418 |
| C-H | FC=CC=N[C]1CO1 + [H] (hydrogen atom) | 366 |
| C-H | FC=CC=NC1[CH]O1 + [H] (hydrogen atom) | 435 |

### FCC=CC=Nc1ccc(F)cc1

| bond | radicals formed | enthalpy of homolysis (kJ/mol) |
| --- | --- | --- |
| C-F | [F] (fluorine atom) + [CH2]C=CC=Nc1ccc(F)cc1 | 383 |
| C-C | [CH2]F + [CH]=CC=Nc1ccc(F)cc1 | 434 |
| C-C | [CH]=CCF + [CH]=Nc1ccc(F)cc1 | 443 |
| C-N | [N]=CC=CCF + Fc1cc[c]cc1 | 389 |
| C-H | F[CH]C=CC=Nc1ccc(F)cc1 + [H] (hydrogen atom) | 330 |
| C-H | FC[C]=CC=Nc1ccc(F)cc1 + [H] (hydrogen atom) | 464 |
| C-H | FCC=[C]C=Nc1ccc(F)cc1 + [H] (hydrogen atom) | 439 |
| C-H | FCC=C[C]=Nc1ccc(F)cc1 + [H] (hydrogen atom) | 409 |
| C-H | FCC=CC=Nc1[c]cc(F)cc1 + [H] (hydrogen atom) | 472 |
| C-H | FCC=CC=Nc1c[c]c(F)cc1 + [H] (hydrogen atom) | 480 |

### N#CCC=CC=N

| bond | radicals formed | enthalpy of homolysis (kJ/mol) |
| --- | --- | --- |
| C-C | [C]#N + [CH2]C=CC=N | 423 |
| C-C | [CH2]C#N + [CH]=CC=N | 393 |
| C-C | [CH]=CCC#N + [CH]=N | 435 |
| C-H | N#C[CH]C=CC=N + [H] (hydrogen atom) | 330 |
| C-H | N#CC[C]=CC=N + [H] (hydrogen atom) | 464 |
| C-H | N#CCC=[C]C=N + [H] (hydrogen atom) | 450 |
| C-H | N#CCC=C[C]=N + [H] (hydrogen atom) | 405 |
| N-H | [N]=CC=CCC#N + [H] (hydrogen atom) | 383 |

### N#CCC=CC=NCC#N

| bond | radicals formed | enthalpy of homolysis (kJ/mol) |
| --- | --- | --- |
| C-C | [C]#N + [CH2]C=CC=NCC#N | 421 |
| C-C | [CH2]C#N + [CH]=CC=NCC#N | 393 |
| C-C | [CH]=CCC#N + [CH]=NCC#N | 445 |
| C-N | [N]=CC=CCC#N + [CH2]C#N | 278 |
| C-C | [CH2]N=CC=CCC#N + [C]#N | 416 |
| C-H | N#C[CH]C=CC=NCC#N + [H] (hydrogen atom) | 331 |
| C-H | N#CC[C]=CC=NCC#N + [H] (hydrogen atom) | 465 |
| C-H | N#CCC=[C]C=NCC#N + [H] (hydrogen atom) | 444 |
| C-H | N#CCC=C[C]=NCC#N + [H] (hydrogen atom) | 414 |
| C-H | N#C[CH]N=CC=CCC#N + [H] (hydrogen atom) | 333 |

### N#CN=CC=Cc1cccs1

| bond | radicals formed | enthalpy of homolysis (kJ/mol) |
| --- | --- | --- |
| C-N | [C]#N + [N]=CC=Cc1cccs1 | 442 |
| C-C | [CH]=NC#N + [CH]=Cc1cccs1 | 476 |
| C-C | [CH]=CC=NC#N + [c]1cccs1 | 527 |
| C-H | N#CN=[C]C=Cc1cccs1 + [H] (hydrogen atom) | 425 |
| C-H | N#CN=C[C]=Cc1cccs1 + [H] (hydrogen atom) | 446 |
| C-H | N#CN=CC=[C]c1cccs1 + [H] (hydrogen atom) | 440 |
| C-H | N#CN=CC=Cc1[c]ccs1 + [H] (hydrogen atom) | 485 |
| C-H | N#CN=CC=Cc1c[c]cs1 + [H] (hydrogen atom) | 486 |
| C-H | N#CN=CC=Cc1cc[c]s1 + [H] (hydrogen atom) | 493 |

### N#Cc1ccc(C=CC=NC2CO2)cc1

| bond | radicals formed | enthalpy of homolysis (kJ/mol) |
| --- | --- | --- |
| C-C | [C]#N + [c]1ccc(C=CC=NC2CO2)cc1 | 560 |
| C-C | N#Cc1cc[c]cc1 + [CH]=CC=NC1CO1 | 499 |
| C-C | [CH]=Cc1ccc(C#N)cc1 + [CH]=NC1CO1 | 453 |
| C-N | [N]=CC=Cc1ccc(C#N)cc1 + [CH]1CO1 | 365 |
| C-H | N#Cc1[c]cc(C=CC=NC2CO2)cc1 + [H] (hydrogen atom) | 480 |
| C-H | N#Cc1c[c]c(C=CC=NC2CO2)cc1 + [H] (hydrogen atom) | 476 |
| C-H | N#Cc1ccc([C]=CC=NC2CO2)cc1 + [H] (hydrogen atom) | 437 |
| C-H | N#Cc1ccc(C=[C]C=NC2CO2)cc1 + [H] (hydrogen atom) | 468 |
| C-H | N#Cc1ccc(C=C[C]=NC2CO2)cc1 + [H] (hydrogen atom) | 421 |
| C-H | N#Cc1ccc(C=CC=N[C]2CO2)cc1 + [H] (hydrogen atom) | 351 |
| C-H | N#Cc1ccc(C=CC=NC2[CH]O2)cc1 + [H] (hydrogen atom) | 435 |

### N#Cc1ccc(N=CC=CC2CC2)cc1

| bond | radicals formed | enthalpy of homolysis (kJ/mol) |
| --- | --- | --- |
| C-C | [C]#N + [c]1ccc(N=CC=CC2CC2)cc1 | 565 |
| C-N | N#Cc1cc[c]cc1 + [N]=CC=CC1CC1 | 386 |
| C-C | [CH]=Nc1ccc(C#N)cc1 + [CH]=CC1CC1 | 448 |
| C-C | [CH]=CC=Nc1ccc(C#N)cc1 + [CH]1CC1 | 469 |
| C-H | N#Cc1[c]cc(N=CC=CC2CC2)cc1 + [H] (hydrogen atom) | 479 |
| C-H | N#Cc1c[c]c(N=CC=CC2CC2)cc1 + [H] (hydrogen atom) | 481 |
| C-H | N#Cc1ccc(N=[C]C=CC2CC2)cc1 + [H] (hydrogen atom) | 407 |
| C-H | N#Cc1ccc(N=C[C]=CC2CC2)cc1 + [H] (hydrogen atom) | 438 |
| C-H | N#Cc1ccc(N=CC=[C]C2CC2)cc1 + [H] (hydrogen atom) | 449 |
| C-H | N#Cc1ccc(N=CC=C[C]2CC2)cc1 + [H] (hydrogen atom) | 379 |
| C-H | N#Cc1ccc(N=CC=CC2[CH]C2)cc1 + [H] (hydrogen atom) | 453 |